**Geometry and vibrations, calculated (isolated molecules, Å, at the energy minimum)**

O=C[C@H]1C=CCOO1, C5H6O3:

14
O=C[C@H]1C=CCOO1 C5H6O3
O 1.92 0.29 -2.26
C 1.78 0.10 -1.08
C 0.72 0.83 -0.26
C -0.66 0.52 -0.75
C -1.47 -0.23 0.01
C -0.95 -0.83 1.28
O 0.46 -0.83 1.29
O 0.87 0.55 1.12
H 2.41 -0.59 -0.51
H 0.92 1.90 -0.34
H -0.96 0.91 -1.71
H -2.49 -0.43 -0.29
H -1.34 -0.31 2.16
H -1.22 -1.88 1.34

Vibrational wavenumbers, cm⁻¹: 54, 137, 194, 300, 366, 472, 491, 518, 632, 696, 808, 863, 875, 935, 972, 1004, 1046, 1070, 1091, 1101, 1181, 1269, 1270, 1320, 1371, 1399, 1414, 1476, 1703, 1782, 2968, 3035, 3058, 3096, 3191, 3216
Zero-point energy: 66.3 kcal/mol
Entropy at 298.15 K (vibrations below 60 cm^-1 counted as 60): 351.8 J/(mol K)
Rotational constants (GHz): 4.083, 1.703, 1.423

CCc1cc(C(C)=O)nc(C(=O)OC)c1, C11H13NO3:

28
CCc1cc(C(C)=O)nc(C(=O)OC)c1 C11H13NO3
C -3.94 0.54 -0.05
C -3.16 -0.72 0.32
C -1.69 -0.54 0.08
C -1.11 -0.84 -1.15
C 0.25 -0.62 -1.33
C 0.88 -0.94 -2.66
C 2.36 -0.72 -2.79
O 0.20 -1.37 -3.56
N 1.05 -0.14 -0.38
C 0.50 0.15 0.79
C 1.37 0.69 1.89
O 0.94 0.99 2.97
O 2.64 0.81 1.53
C 3.49 1.32 2.56
C -0.85 -0.03 1.07
H -3.78 0.80 -1.09
H -3.62 1.39 0.56
H -5.01 0.40 0.11
H -3.53 -1.56 -0.28
H -3.33 -0.97 1.37
H -1.69 -1.24 -1.97
H 2.67 -0.98 -3.80
H 2.89 -1.31 -2.06
H 2.60 0.32 -2.57
H 3.48 0.66 3.42
H 3.16 2.31 2.86
H 4.48 1.37 2.12
H -1.23 0.22 2.05

Vibrational wavenumbers, cm⁻¹: 22, 34, 45, 81, 104, 130, 135, 161, 166, 175, 210, 231, 285, 301, 335, 350, 406, 427, 454, 524, 573, 587, 608, 660, 747, 773, 798, 805, 877, 902, 928, 957, 975, 1004, 1012, 1041, 1046, 1085, 1093, 1126, 1169, 1185, 1215, 1235, 1268, 1281, 1326, 1349, 1386, 1407, 1416, 1459, 1464, 1467, 1473, 1486, 1497, 1498, 1506, 1507, 1516, 1606, 1649, 1757, 1774, 3041, 3051, 3058, 3066, 3094, 3123, 3125, 3130, 3148, 3171, 3182, 3200, 3204
Zero-point energy: 141.0 kcal/mol
Entropy at 298.15 K (vibrations below 60 cm^-1 counted as 60): 523.4 J/(mol K)
Rotational constants (GHz): 0.652, 0.463, 0.279